Reaction enthalpies from bond strengths (computed, isolated molecules, 298.15 K, bond dissociation enthalpies in kJ/mol, ±1.8 kJ/mol):

N#CCC1CC1 (cyanomethylcyclopropane) + Cl (hydrogen chloride) → ClC1CC1 (chlorocyclopropane) + CC#N (acetonitrile)
Broken: C-C in N#CCC1CC1 (cyanomethylcyclopropane) 385.8, Cl-H in Cl (hydrogen chloride) 431.1
Formed: C-Cl in ClC1CC1 (chlorocyclopropane) 383.8, C-H in CC#N (acetonitrile) 403.1
ΔH = 816.9 - 786.9 = 30.0 kJ/mol